## Conformers of O=C(Nc1nc2c(o1)CCCC2)OCc1c[nH]nn1 (computed, gas phase, atoms numbered as in the SMILES, hydrogens last, machine-learned potential, ±0.4 kJ/mol)

conformer  shape                                                                                            energy above the lowest (kJ/mol)
1          O1-C2-N3-C4 -1°; C2-N3-C4-N5 -172°; O1-C2-O13-C14 2°; C2-O13-C14-C15 78°; O13-C14-C15-C16 -79°   0.00
2          O1-C2-N3-C4 0°; C2-N3-C4-N5 180°; O1-C2-O13-C14 -3°; C2-O13-C14-C15 -77°; O13-C14-C15-C16 80°    0.01
3          O1-C2-N3-C4 -177°; C2-N3-C4-N5 175°; O1-C2-O13-C14 0°; C2-O13-C14-C15 -78°; O13-C14-C15-C16 77°  3.77
4          O1-C2-N3-C4 -178°; C2-N3-C4-N5 -4°; O1-C2-O13-C14 0°; C2-O13-C14-C15 -178°; O13-C14-C15-C16 1°   5.51